# Bond strengths, calculated (gas phase, 298.15 K, from a machine-learned potential, ±2 kJ/mol)

## CC(=O)OCC(O)COC(C)=O

bond: radicals formed | bond dissociation enthalpy (kJ/mol)
C-C: [CH2]OC(C)=O + CC(=O)OC[CH]O | 344.2
C-O: CC([O])=O + [CH2]C(O)COC(C)=O | 374.4
C-H: CC(=O)OC[C](O)COC(C)=O + hydrogen atom, [H] | 382.3
C-C: methyl radical, [CH3] + CC(=O)OCC(O)CO[C]=O | 393.9
C-O: CC(=O)OC[CH]COC(C)=O + hydroxyl radical, [OH] | 400.2
C-H: [CH2]C(=O)OCC(O)COC(C)=O + hydrogen atom, [H] | 408.5
C-H: CC(=O)O[CH]C(O)COC(C)=O + hydrogen atom, [H] | 414.2
C-O: acetyl radical, C[C]=O + CC(=O)OCC(O)C[O] | 414.8
O-H: CC(=O)OCC([O])COC(C)=O + hydrogen atom, [H] | 448.9

## C=C(C)c1ccc(N)cc1

C-H: [CH2]C(=C)c1ccc(N)cc1 + hydrogen atom, [H] | 369.3
N-H: C=C(C)c1ccc([NH])cc1 + hydrogen atom, [H] | 373.4
C-C: C=[C]c1ccc(N)cc1 + methyl radical, [CH3] | 390.1
C-N: C=C(C)c1cc[c]cc1 + amino radical, [NH2] | 436.9
C-H: [CH]=C(C)c1ccc(N)cc1 + hydrogen atom, [H] | 466.5
C-H: C=C(C)c1[c]cc(N)cc1 + hydrogen atom, [H] | 467.0
C-H: C=C(C)c1c[c]c(N)cc1 + hydrogen atom, [H] | 473.2
C-C: C=[C]C + Nc1cc[c]cc1 | 475.4

## NC(=O)C1CCN(N)CC1

N-N: NC(=O)C1CC[N]CC1 + amino radical, [NH2] | 269.8
N-H: [NH]N1CCC(C(N)=O)CC1 + hydrogen atom, [H] | 344.1
C-C: N[C]=O + NN1CC[CH]CC1 | 360.7
C-H: NC(=O)[C]1CCN(N)CC1 + hydrogen atom, [H] | 385.7
C-H: NC(=O)C1C[CH]N(N)CC1 + hydrogen atom, [H] | 387.4
C-N: amino radical, [NH2] + NN1CCC([C]=O)CC1 | 411.0
C-H: NC(=O)C1[CH]CN(N)CC1 + hydrogen atom, [H] | 417.7
N-H: [NH]C(=O)C1CCN(N)CC1 + hydrogen atom, [H] | 467.4

## CS(=O)C1OC1c1cccs1

C-S: methyl radical, [CH3] + O=[S]C1OC1c1cccs1 | 230.7
C-S: C[S]=O + [CH]1OC1c1cccs1 | 239.3
C-H: CS(=O)C1O[C]1c1cccs1 + hydrogen atom, [H] | 405.2
C-H: CS(=O)[C]1OC1c1cccs1 + hydrogen atom, [H] | 423.4
C-H: [CH2]S(=O)C1OC1c1cccs1 + hydrogen atom, [H] | 432.5
C-H: CS(=O)C1OC1c1[c]ccs1 + hydrogen atom, [H] | 482.7
C-C: CS(=O)C1[CH]O1 + [c]1cccs1 | 483.4
C-H: CS(=O)C1OC1c1c[c]cs1 + hydrogen atom, [H] | 483.8
C-H: CS(=O)C1OC1c1cc[c]s1 + hydrogen atom, [H] | 493.7

## COc1ncccc1C(N)=O

C-O: methyl radical, [CH3] + NC(=O)c1cccnc1[O] | 299.9
C-H: [CH2]Oc1ncccc1C(N)=O + hydrogen atom, [H] | 415.6
C-N: COc1ncccc1[C]=O + amino radical, [NH2] | 425.5
C-O: methoxy radical, C[O] + NC(=O)c1[c]nccc1 | 434.3
C-C: COc1[c]cccn1 + N[C]=O | 435.3
C-H: COc1n[c]ccc1C(N)=O + hydrogen atom, [H] | 453.3
C-H: COc1nc[c]cc1C(N)=O + hydrogen atom, [H] | 480.3
N-H: COc1ncccc1C([NH])=O + hydrogen atom, [H] | 481.3
C-H: COc1ncc[c]c1C(N)=O + hydrogen atom, [H] | 481.9

## C#CCCOCOCCCO

C-C: C#C[CH2] + [CH2]OCOCCCO | 315.0
C-O: C#CC[CH2] + [O]COCCCO | 355.6
C-O: C#CCCOC[O] + [CH2]CCO | 359.4
C-C: C#CCCOCOC[CH2] + [CH2]O | 365.2
C-O: C#CCC[O] + [CH2]OCCCO | 366.9
C-C: C#CCCOCO[CH2] + [CH2]CO | 367.9
C-O: C#CCCO[CH2] + [O]CCCO | 369.7
C-H: C#C[CH]COCOCCCO + hydrogen atom, [H] | 373.0
C-O: C#CCCOCOCC[CH2] + hydroxyl radical, [OH] | 395.2
C-H: C#CCCOCOCC[CH]O + hydrogen atom, [H] | 397.9
C-H: C#CCCO[CH]OCCCO + hydrogen atom, [H] | 398.0
C-H: C#CC[CH]OCOCCCO + hydrogen atom, [H] | 401.0
C-H: C#CCCOCO[CH]CCO + hydrogen atom, [H] | 406.3
C-H: C#CCCOCOC[CH]CO + hydrogen atom, [H] | 417.5
O-H: C#CCCOCOCCC[O] + hydrogen atom, [H] | 437.3
C-C: [C]#C + [CH2]COCOCCCO | 517.9
C-H: [C]#CCCOCOCCCO + hydrogen atom, [H] | 554.0